Calculated enthalpies of isomers (gas phase, 298.15 K, ±0.3 kcal/mol)

**C9H8BrN9O4S**

isomer,ΔH relative to the lowest isomer listed (kcal/mol)
N#C[C@]1(Br)C[C@H](CNc2nnno2)[C@]1(NO)C(=O)Oc1nnsn1,0.0
N#C[C@]1(Br)C[C@H](CNc2nnno2)[C@@]1(NO)C(=O)Oc1nnsn1,0.2
N#C[C@]1(Br)C[C@@H](CNc2nnno2)[C@]1(NO)C(=O)Oc1nnsn1,1.0
N#C[C@]1(Br)C[C@@H](CNc2nnno2)[C@@]1(NO)C(=O)Oc1nnsn1,2.3

**C9H10O5S**

isomer,ΔH relative to the lowest isomer listed (kcal/mol)
CS(=O)(=O)[C@H](O)/C=C/C(=O)c1ccco1,0.0
CS(=O)(=O)[C@H](O)/C=C\C(=O)c1ccco1,1.9

**C18H23NO4**

isomer,ΔH relative to the lowest isomer listed (kcal/mol)
COC(=O)[C@]12CCCC[C@H]1CC[C@@H]2Oc1ccc(C(N)=O)cc1,0.0
COC(=O)[C@]12CCCC[C@H]1CC[C@H]2Oc1ccc(C(N)=O)cc1,0.5
COC(=O)[C@]12CCCC[C@@H]1CC[C@H]2Oc1ccc(C(N)=O)cc1,3.5
COC(=O)[C@]12CCCC[C@@H]1CC[C@@H]2Oc1ccc(C(N)=O)cc1,3.8

**C6H11NO3**

isomer,ΔH relative to the lowest isomer listed (kcal/mol)
COC[C@H]1O[C@H]1NC(C)=O,0.0
COC[C@H]1O[C@@H]1NC(C)=O,1.5